Computed enthalpies of isomers (isolated molecules, 298.15 K, from a machine-learned potential, ±2 kJ/mol)

C12H11NO:

isomer: relative enthalpy (kJ/mol)
Oc1cccc(Cc2ccccc2)n1: 0.0
N#CCC(=O)c1cccc(C2CC2)c1: 142.2
C#Cc1cccc(/C=C/CC(N)=O)c1: 178.5
C=C[C@@H](O/C=C/C#N)c1ccccc1: 202.4

C5H5F3N2S:

CSc1nc(C(F)(F)F)c[nH]1: 0.0
CSc1c[nH]c(C(F)(F)F)n1: 17.6

C4H8O5S:

O=S(=O)(O)OC/C=C\CO: 0.0
CC(=O)OOCS(C)(=O)=O: 194.6